**Computed geometry (gas phase, Å, at the energy minimum)**

27
C11H13NO2
C -0.1132 -1.4850 -2.6055
H 1.7811 0.2280 -0.3601
C -0.7088 1.3984 3.6202
H -1.0618 1.3079 4.6423
C -0.2866 1.5191 -0.6411
O -2.2533 -0.3634 3.1804
C 1.5029 -0.5217 -1.0865
H 0.3753 1.3050 3.5716
H -0.0088 -0.5514 1.4115
C 2.0455 -2.5267 -2.3260
C -1.3450 2.2206 0.0973
H 3.3690 -1.5576 -0.9456
N -0.3352 1.4112 0.8078
H -0.9509 2.3846 3.2250
H -1.2936 3.2874 0.2570
C 0.7839 -2.4947 -2.9168
C 2.3959 -1.5404 -1.4158
C -1.3613 0.3449 2.7697
C 0.2506 -0.4999 -1.6912
H 2.7425 -3.3143 -2.5714
H 0.4976 -3.2595 -3.6244
C -0.8386 0.1587 1.3555
H 0.5763 2.0427 -1.0339
O -0.7023 0.4541 -1.4301
H -1.0943 -1.4421 -3.0556
H -1.6305 -0.2992 0.7593
H -2.3365 1.7935 0.0063

Structure: CC(=O)C[N@]1C[C@@H]1Oc1ccccc1

21
C6H11NO2S
H 1.2369 1.2577 -2.2653
H 0.7788 0.1392 1.1420
H -1.3107 1.0390 3.1598
H -0.3040 -1.8918 -1.1746
S -1.6280 -0.2809 1.1918
C 1.4076 -0.8111 -1.8375
H 0.5029 -2.5617 -2.6188
N -0.0981 0.8342 -0.7403
H -0.5196 -1.0921 -2.7145
H 0.7446 2.5177 0.3655
C -1.3535 -0.0284 2.9488
H -2.1916 -0.4821 3.4705
H 2.0383 0.8963 -0.7311
O -1.4450 -1.7295 0.9396
C 0.1980 -1.6504 -2.1143
O 2.5420 -1.2085 -1.9864
C 1.1947 0.6252 -1.3757
C -0.1561 1.9365 0.2089
H -1.0867 2.4864 0.2232
C -0.1239 0.5289 0.6783
H -0.4267 -0.5247 3.2304

Structure: CC(=O)C[N@]1C[C@H]1[S@](C)=O

21
C6H11NO2S
H 2.4757 -1.3876 -1.7479
H 1.4984 3.1508 -0.0286
H 1.0096 -2.1775 -2.3736
H -0.0911 2.6149 -0.7808
C -2.0759 -1.2437 1.3911
C -0.6114 0.7989 1.0309
C 1.3564 0.9896 -0.5648
H -2.5010 -1.2809 0.3870
S 0.6327 0.0905 -1.9505
C 0.8250 2.3402 -0.2671
H -1.3534 1.0470 0.2691
H -0.9085 1.2925 1.9609
O -0.8275 -0.0593 -1.7057
C 1.3997 -1.4971 -1.6204
C -0.6847 -0.6894 1.2714
H 2.4239 0.8049 -0.5130
H -2.0436 -2.2438 1.8117
H -2.7097 -0.5958 1.9960
H 1.1527 -1.8318 -0.6175
N 0.7294 1.2640 0.7145
O 0.3033 -1.3863 1.3372

Structure: CC(=O)C[N@]1C[C@@H]1[S@@](C)=O

29
C12H15NO
C 0.0625 -2.3829 1.5668
H -0.2214 -4.9661 1.0483
C 0.6483 3.1797 -0.5713
C -0.7459 -2.9357 0.5770
H 2.7615 1.3087 -2.6302
C -1.2285 2.2930 0.7323
C -0.3299 -0.1531 0.7182
H -2.2331 1.9234 0.5801
C -0.1111 1.3108 0.8140
O 2.9498 3.3036 -1.1037
H -1.0119 -4.7679 -0.5170
H 1.5461 0.6080 -1.5233
H -1.9542 -4.6686 0.9643
C 1.9153 2.6931 -1.2577
H 0.9447 3.6595 0.3690
H 0.5423 -3.0330 2.2871
C 1.8129 1.4743 -2.1296
C 0.2693 -1.0090 1.6377
H 0.9073 -0.6011 2.4116
C -0.9936 -4.4164 0.5134
H -1.5801 -0.0442 -1.0173
H 1.0083 1.6001 -2.8535
H -1.9570 -2.4820 -1.1345
H 0.7236 1.6099 1.4412
H 0.2062 3.9483 -1.2110
N -0.3221 2.1147 -0.3917
C -1.3361 -2.0720 -0.3479
C -1.1341 -0.7005 -0.2820
H -1.1390 3.2055 1.3098

Structure: CC(=O)C[N@]1C[C@H]1c1ccc(C)cc1